## Computed conformers of CC(=O)CC[C@](N)(C#N)CCO (gas phase, atoms numbered as in the SMILES, hydrogens last, ±0.4 kJ/mol)

conformer	shape	energy above the lowest (kJ/mol)
1	C1-C2-C4-C5 -174°; C2-C4-C5-C6 177°; C4-C5-C6-N7 64°; C5-C6-N7-H20 -179°; C5-C6-C10-C11 -58°; hydrogen bond O12-H···N7 2.05 Å	0.0
2	C1-C2-C4-C5 -180°; C2-C4-C5-C6 92°; C4-C5-C6-N7 178°; C5-C6-N7-H20 -60°; C5-C6-C10-C11 -83°; hydrogen bond O12-H···O3 1.93 Å	0.3
3	C1-C2-C4-C5 -159°; C2-C4-C5-C6 82°; C4-C5-C6-N7 -52°; C5-C6-N7-H20 -172°; C5-C6-C10-C11 58°	1.7
4	C1-C2-C4-C5 -176°; C2-C4-C5-C6 -179°; C4-C5-C6-N7 61°; C5-C6-N7-H20 -64°; C5-C6-C10-C11 177°; hydrogen bond O12-H···N7 2.06 Å	2.0
5	C1-C2-C4-C5 178°; C2-C4-C5-C6 -174°; C4-C5-C6-N7 63°; C5-C6-N7-H20 -168°; C5-C6-C10-C11 -49°; hydrogen bond N7-H···O12 2.14 Å	6.0